Geometry, calculated (gas phase, Å, at the energy minimum)

Cc1cc(O[C@@H]2C[C@H]3C[C@@](Cl)(N(C)C)CC[C@@H]3C[C@@H]2Br)ccn1, C18H26BrClN2O:

Rotational constants (GHz): 0.232, 0.121, 0.090

49
Cc1cc(O[C@@H]2C[C@H]3C[C@@](Cl)(N(C)C)CC[C@@H]3C[C@@H]2Br)ccn1 C18H26BrClN2O
C -4.279 3.824 2.247
C -2.831 3.452 2.351
C -2.423 2.129 2.286
C -1.066 1.824 2.389
O -0.749 0.511 2.327
C 0.622 0.134 2.400
C 1.294 0.303 1.039
C 0.645 -0.584 -0.019
C 1.336 -0.395 -1.362
C 0.807 -1.294 -2.477
Cl -0.969 -0.696 -2.810
N 1.591 -1.188 -3.653
C 1.196 -2.060 -4.752
C 1.822 0.168 -4.135
C 0.668 -2.742 -2.014
C -0.009 -2.896 -0.659
C 0.662 -2.048 0.410
C -0.009 -2.224 1.771
C 0.659 -1.331 2.797
Br -0.140 -1.572 4.559
C -0.164 2.869 2.552
C -0.680 4.161 2.607
N -1.969 4.472 2.510
H -4.429 4.495 1.402
H -4.589 4.357 3.144
H -4.909 2.947 2.120
H -3.136 1.328 2.161
H 1.124 0.723 3.169
H 2.354 0.047 1.142
H 1.244 1.351 0.737
H -0.401 -0.280 -0.123
H 2.402 -0.629 -1.260
H 1.253 0.649 -1.658
H 1.895 -1.910 -5.571
H 0.184 -1.839 -5.108
H 1.250 -3.103 -4.459
H 2.445 0.110 -5.024
H 0.887 0.678 -4.393
H 2.356 0.758 -3.396
H 1.684 -3.145 -1.968
H 0.117 -3.313 -2.757
H 0.011 -3.949 -0.373
H -1.058 -2.603 -0.738
H 1.713 -2.362 0.497
H 0.051 -3.264 2.094
H -1.066 -1.960 1.699
H 1.701 -1.617 2.932
H 0.901 2.720 2.634
H -0.000 4.995 2.734

C#CCC[C@@](N)(C#N)c1ccco1, C10H10N2O:

Rotational constants (GHz): 1.641, 0.500, 0.463

23
C#CCC[C@@](N)(C#N)c1ccco1 C10H10N2O
C -4.043 -0.009 0.081
C -3.094 -0.468 -0.503
C -1.942 -1.019 -1.218
C -0.646 -0.218 -1.060
C -0.014 -0.231 0.346
N -0.771 0.617 1.253
C 0.060 -1.640 0.822
N 0.069 -2.731 1.208
C 1.378 0.321 0.265
C 1.926 1.485 0.692
C 3.298 1.447 0.276
C 3.465 0.269 -0.368
O 2.300 -0.436 -0.387
H -4.885 0.391 0.589
H -1.781 -2.049 -0.896
H -2.188 -1.058 -2.280
H -0.806 0.829 -1.316
H 0.088 -0.631 -1.751
H -0.431 0.507 2.199
H -1.750 0.363 1.238
H 1.412 2.266 1.220
H 4.051 2.197 0.436
H 4.303 -0.204 -0.846

C#C/N=C/C=C\OC(C)=O, C7H7NO2:

Rotational constants (GHz): 3.696, 0.495, 0.437

17
C#C/N=C/C=C\OC(C)=O C7H7NO2
C -4.503 0.513 1.349
C -3.427 -0.008 1.531
N -2.278 -0.639 1.824
C -1.252 -0.411 1.079
C 0.001 -1.070 1.363
C 1.114 -0.893 0.642
O 1.112 -0.047 -0.437
C 2.294 0.086 -1.124
C 2.115 1.036 -2.262
O 3.297 -0.492 -0.821
H -5.442 0.974 1.180
H -1.300 0.271 0.232
H 0.034 -1.743 2.206
H 2.055 -1.380 0.844
H 3.049 1.131 -2.802
H 1.332 0.669 -2.923
H 1.799 2.005 -1.881

C#C/N=C\C=C/OC(C)=O, C7H7NO2:

Rotational constants (GHz): 5.051, 0.493, 0.451

17
C#C/N=C\C=C/OC(C)=O C7H7NO2
C -2.235 -3.996 -1.104
C -1.186 -3.407 -0.975
N 0.038 -2.865 -0.867
C 0.162 -1.636 -0.497
C -0.921 -0.734 -0.167
C -0.732 0.537 0.207
O 0.535 1.052 0.290
C 0.650 2.361 0.692
C 2.090 2.759 0.714
O -0.289 3.045 0.975
H -3.156 -4.508 -1.220
H 1.176 -1.259 -0.429
H -1.935 -1.102 -0.225
H -1.525 1.223 0.459
H 2.520 2.620 -0.276
H 2.634 2.117 1.404
H 2.173 3.795 1.019